# Geometry (calculated, gas phase, Å, at the energy minimum)

51
C18H28N2O2Si
N 0.18 1.59 -0.84
C 0.69 3.71 1.21
H 1.03 -2.46 4.18
H -1.88 0.32 0.41
H 2.75 -4.01 -0.20
C -0.89 -0.96 1.81
H 1.30 2.05 -2.59
O 2.44 -1.49 0.22
C -0.73 -3.33 3.31
C 1.78 -4.00 0.28
C 0.24 0.43 0.05
C 0.20 4.35 -1.72
O 0.92 -3.03 -0.34
C -1.77 -3.14 2.41
H 0.21 -2.33 -3.19
H -2.34 4.38 0.16
H -0.27 0.53 -3.34
H -0.28 4.05 -2.66
H -0.15 5.36 -1.49
H -2.52 -3.91 2.28
H -1.13 -2.25 -1.10
H 1.27 -4.95 0.15
H 2.29 1.55 -1.20
N 0.38 -0.25 -3.31
H 0.44 4.73 1.51
H 1.77 3.66 1.04
H 0.89 -0.39 2.86
H -2.65 2.98 -0.86
Si -0.24 3.20 -0.33
H -2.66 -1.83 0.96
C 0.14 -1.15 2.73
H -2.40 2.77 0.87
H -1.27 -1.51 -3.71
H -1.60 -0.58 -1.49
C -2.08 3.33 -0.00
H -0.67 -4.24 3.89
C 0.23 -2.33 3.47
H 1.27 4.41 -1.89
C 1.33 1.39 -1.72
C 1.38 -1.78 -0.28
H 2.19 -0.53 -2.30
H 0.47 3.06 2.06
C -0.42 -1.45 -3.04
C -1.85 -1.97 1.67
H -0.98 1.16 1.65
H 1.90 -3.77 1.33
C 1.22 -0.07 -2.13
C -0.80 -1.32 -1.56
C 0.47 -0.76 -0.92
H 1.15 0.49 0.67
C -0.96 0.30 0.99

Structure: COC(=O)[C@]12CCN[C@H]1CN([Si](C)(C)C)[C@H]2Cc1ccccc1

51
C18H28N2O2Si
H 0.08 4.22 2.67
C -1.02 2.37 2.26
C -0.61 3.85 1.91
H -3.82 0.85 -1.53
N 0.07 3.86 0.59
C -0.19 0.22 -3.45
H 0.65 0.85 -3.77
C 2.77 -1.66 1.22
C -4.07 0.94 -0.48
H 0.27 2.20 -1.71
C 0.79 -0.23 1.84
H 0.64 -4.87 1.38
C 3.35 -2.89 0.95
H -0.63 4.06 -0.12
H -1.42 -2.53 -2.39
H 1.25 2.29 1.15
C -0.74 1.63 0.95
H -0.98 -0.52 0.69
H -0.41 -0.46 -4.27
O -2.12 2.62 -0.82
H 1.95 -2.44 -1.41
C 1.73 -1.77 -2.24
C 0.44 2.46 0.44
O -2.88 0.86 0.32
C -1.95 1.78 0.03
C -1.22 -1.90 -1.52
C 0.66 -2.73 1.61
H -1.47 4.51 1.88
H -0.39 -2.68 1.88
H 1.58 0.51 1.98
H -0.39 1.98 3.05
H -0.99 -2.56 -0.68
H -4.58 1.88 -0.31
C -0.19 0.22 0.74
C 1.24 -3.97 1.33
H -4.69 0.11 -0.16
H -2.13 -1.35 -1.28
C 0.82 1.78 -0.86
H 2.60 -1.14 -2.40
H 0.23 -0.29 2.78
H -1.05 0.88 -3.31
H 1.59 -2.38 -3.14
H 4.40 -2.95 0.69
N 0.41 0.37 -0.60
H 1.88 1.86 -1.07
H 3.37 -0.76 1.17
H -2.06 2.29 2.59
H 3.04 -5.01 0.79
Si 0.20 -0.75 -1.91
C 2.59 -4.05 1.00
C 1.42 -1.56 1.55

Structure: COC(=O)[C@]12CCN[C@@H]1CN([Si](C)(C)C)[C@H]2Cc1ccccc1

51
C18H28N2O2Si
H 0.89 2.56 -0.73
N -1.73 -0.08 0.31
H -0.55 3.30 2.58
H 2.29 -0.36 3.87
C -3.29 -0.69 -2.10
C -1.77 0.69 1.57
H 0.71 0.10 -3.29
C 1.29 2.11 0.18
C 0.39 0.95 0.58
C -0.73 1.74 1.25
H -4.46 -0.76 1.74
H -1.50 0.10 2.44
H 2.65 -1.78 0.02
C -2.77 -2.88 -0.06
C 2.85 0.15 -3.31
O 0.58 -0.97 2.06
H 2.32 1.83 0.00
H 3.85 0.18 3.18
H 4.99 0.05 -3.07
H -2.57 -3.12 0.99
H -1.17 2.36 0.45
O 2.27 0.48 1.98
H -0.62 0.79 -1.28
H 0.28 -1.87 -0.12
C -0.45 0.13 -0.41
H 2.03 3.12 1.99
Si -3.03 -1.04 -0.28
C 1.06 0.05 1.61
H -1.92 -3.25 -0.64
C 2.71 -1.23 -0.91
H 0.92 4.10 1.03
H -0.47 -1.59 -1.69
H -3.50 0.37 -2.26
C 1.53 -0.87 -1.56
H -4.81 0.50 0.54
C 1.62 -0.18 -2.77
H -4.13 -1.27 -2.49
N 0.01 2.54 2.21
C 1.13 3.09 1.39
H -2.41 -0.95 -2.70
C 4.03 -0.21 -2.65
C 3.95 -0.90 -1.45
H 4.85 -1.20 -0.93
C 2.91 -0.31 2.97
C 0.19 -1.16 -0.94
H -2.76 1.12 1.72
H 2.91 0.69 -4.25
H -5.42 -1.14 0.31
H -3.65 -3.44 -0.37
C -4.57 -0.56 0.67
H 3.08 -1.32 2.60

Structure: COC(=O)[C@]12CCN[C@@H]1CN([Si](C)(C)C)[C@@H]2Cc1ccccc1

16
C3H7NO4S
O 0.47 2.01 0.93
H -1.42 1.84 1.64
H 0.92 1.79 0.10
N 0.53 -0.99 0.45
S -0.67 -0.34 1.37
H 0.92 -2.20 -1.19
H 1.45 -0.72 0.75
O -0.21 -0.42 2.71
O 1.05 0.87 -1.62
H 0.57 -0.52 -2.98
O -1.88 -0.96 0.93
C -0.77 1.39 0.90
H -1.25 1.42 -0.08
C 0.67 -0.24 -1.92
C 0.33 -1.32 -0.93
H -0.71 -1.61 -1.08

Structure: O=CCNS(=O)(=O)CO

26
C12H11NO2
H 3.58 -2.66 -2.03
C 2.25 -0.58 -0.43
C -2.28 1.93 3.33
H -0.11 2.75 -1.08
C -1.96 0.89 1.12
C 1.45 0.55 -0.31
C 1.86 -1.66 -1.22
H -2.19 0.05 0.48
C 2.75 -2.87 -1.35
H -3.57 0.04 3.67
O -3.28 -0.12 2.76
C 0.23 0.62 -0.99
H -1.52 1.75 -1.47
H 3.19 -0.62 0.10
H 1.77 1.38 0.31
C -1.10 1.98 0.61
H 0.32 -2.41 -2.50
H 3.17 -3.15 -0.39
O -0.77 2.92 1.31
H 2.20 -3.72 -1.75
C 0.64 -1.58 -1.88
C -0.65 1.84 -0.82
H -1.11 -0.42 -2.30
N -2.23 2.65 4.24
C -0.17 -0.46 -1.77
C -2.49 0.89 2.35

Structure: Cc1ccc(CC(=O)/C=C(/O)C#N)cc1